# Effects of one substituent, calculated (isolated molecules, 298.15 K, from a machine-learned potential, ±2 kJ/mol)

## Bond dissociation enthalpy

substituent: molecule | product | bond dissociation enthalpy (kJ/mol)
H: CSCc1ccc(N)cc1 | C[S] + [CH2]c1ccc(N)cc1 | 254.3
bromo: Nc1ccc(CSCBr)cc1 | [CH2]c1ccc(N)cc1 + [S]CBr | 271.8
formyl: Nc1ccc(CSCC=O)cc1 | [CH2]c1ccc(N)cc1 + O=CC[S] | 268.6
phenyl: Nc1ccc(CSCc2ccccc2)cc1 | [CH2]c1ccc(N)cc1 + [S]Cc1ccccc1 | 268.6
4-methoxyphenyl: COc1ccc(CSCc2ccc(N)cc2)cc1 | COc1ccc(C[S])cc1 + [CH2]c1ccc(N)cc1 | 267.5
tert-butyl: CC(C)(C)CSCc1ccc(N)cc1 | CC(C)(C)C[S] + [CH2]c1ccc(N)cc1 | 254.5

substituent: molecule | product | bond dissociation enthalpy (kJ/mol)
isopropyl: CC(C)CC(O)CN[N+](=O)[O-] | CC(C)C[CH]CN[N+](=O)[O-] + [OH] | 404.1
ethynyl: C#CCC(O)CN[N+](=O)[O-] | C#CC[CH]CN[N+](=O)[O-] + [OH] | 415.9
acetamido: CC(=O)NCC(O)CN[N+](=O)[O-] | CC(=O)NC[CH]CN[N+](=O)[O-] + [OH] | 413.7
H: CC(O)CN[N+](=O)[O-] | C[CH]CN[N+](=O)[O-] + [OH] | 408.6
carbamoyl: NC(=O)CC(O)CN[N+](=O)[O-] | NC(=O)C[CH]CN[N+](=O)[O-] + [OH] | 409.6
methylsulfonyl: CS(=O)(=O)CC(O)CN[N+](=O)[O-] | CS(=O)(=O)C[CH]CN[N+](=O)[O-] + [OH] | 403.1
fluoro: O=[N+]([O-])NCC(O)CF | O=[N+]([O-])NC[CH]CF + [OH] | 406.4

## Hydrolysis of the C(=O)-O bond with O

substituent: molecule | product | reaction enthalpy (kJ/mol)
methyl: C#CCOC(=O)c1cccc(C)c1 | C#CCO + Cc1cccc(C(=O)O)c1 | 13.6
ethynyl: C#CCOC(=O)c1cccc(C#C)c1 | C#CCO + C#Cc1cccc(C(=O)O)c1 | 13.7
hydroxy: C#CCOC(=O)c1cccc(O)c1 | C#CCO + O=C(O)c1cccc(O)c1 | 13.5
bromo: C#CCOC(=O)c1cccc(Br)c1 | C#CCO + O=C(O)c1cccc(Br)c1 | 13.9
hydroxymethyl: C#CCOC(=O)c1cccc(CO)c1 | C#CCO + O=C(O)c1cccc(CO)c1 | 13.7
methoxy: C#CCOC(=O)c1cccc(OC)c1 | C#CCO + COc1cccc(C(=O)O)c1 | 13.6
H: C#CCOC(=O)c1ccccc1 | C#CCO + O=C(O)c1ccccc1 | 13.6
carbamoyl: C#CCOC(=O)c1cccc(C(N)=O)c1 | C#CCO + NC(=O)c1cccc(C(=O)O)c1 | 13.7
mercapto: C#CCOC(=O)c1cccc(S)c1 | C#CCO + O=C(O)c1cccc(S)c1 | 13.8
cyclopropyl: C#CCOC(=O)c1cccc(C2CC2)c1 | C#CCO + O=C(O)c1cccc(C2CC2)c1 | 13.6
ethyl: C#CCOC(=O)c1cccc(CC)c1 | C#CCO + CCc1cccc(C(=O)O)c1 | 13.6
methylthio: C#CCOC(=O)c1cccc(SC)c1 | C#CCO + CSc1cccc(C(=O)O)c1 | 13.6